# Reaction thermochemistry, computed (isolated molecules, 298.15 K, ±1.8 to 4 kJ/mol)

reaction,type,reaction enthalpy (kJ/mol),Gibbs energy of reaction (kJ/mol)
CC(=O)c1cc(Cc2ccccc2)[nH]n1 + nitric acid (O[N+](=O)[O-]) → CC(=O)c1cc(Cc2cccc([N+](=O)[O-])c2)[nH]n1 + water (O),nitration of the aromatic ring with nitric acid,-123.9,-116.5
CC(=O)c1cc(Cc2ccccc2)[nH]n1 + water (O) → CC(O)(O)c1cc(Cc2ccccc2)[nH]n1,hydration of the carbonyl group,-8.9,41.5
CC(=O)c1cc(Cc2ccccc2)[nH]n1 + chlorine (ClCl) → CC(=O)c1cc(Cc2cccc(Cl)c2)[nH]n1 + hydrogen chloride (Cl),chlorination of the aromatic ring,-121.4,-118.0
CC(=O)c1cc(Cc2ccccc2)[nH]n1 + hydrogen cyanide (C#N) → CC(O)(C#N)c1cc(Cc2ccccc2)[nH]n1,addition of hydrogen cyanide to the carbonyl group,-33.5,16.2
C=CC=Cc1ccc(O)c([N+](=O)[O-])n1 + nitric acid (O[N+](=O)[O-]) → C=CC=Cc1cc([N+](=O)[O-])c(O)c([N+](=O)[O-])n1 + water (O),nitration of the aromatic ring with nitric acid,-84.6,-80.0
C=CC=Cc1ccc(O)c([N+](=O)[O-])n1 + hydrogen ([H][H]) → C=CCCc1ccc(O)c([N+](=O)[O-])n1,hydrogenation of the C=C bond,-89.1,-53.1
C=CC=Cc1ccc(O)c([N+](=O)[O-])n1 + nitric acid (O[N+](=O)[O-]) → C=CC=Cc1nc([N+](=O)[O-])c(O)cc1[N+](=O)[O-] + water (O),nitration of the aromatic ring with nitric acid,-93.3,-87.6
C=CC=Cc1ccc(O)c([N+](=O)[O-])n1 + hydrogen bromide (Br) → C=CC(Br)Cc1ccc(O)c([N+](=O)[O-])n1,addition of hydrogen bromide to the C=C bond,-44.2,2.1
C=CCC(N)=NO + hydrogen bromide (Br) → NC(CCCBr)=NO,addition of hydrogen bromide to the C=C bond,-73.0,-25.9
C=CCC(N)=NO + chlorine (ClCl) → C=CC(Cl)C(N)=NO + hydrogen chloride (Cl),chlorination of a saturated carbon,-115.3,-112.8
C=CCC(N)=NO + hydrogen ([H][H]) → C=CCC(N)NO,hydrogenation of the C=N bond,-20.5,16.4
C=CCC(N)=NO + water (O) → NC(CCCO)=NO,addition of water to the C=C bond,-38.0,11.3
C=CCC(C#N)(OC)OC + water (O) → C=CCC(OC)(OC)C(N)=O,addition of water to the C≡N bond,-87.3,-39.5
C=CCC(C#N)(OC)OC + chlorine (ClCl) → C=CCC(C#N)(OC)OCCl + hydrogen chloride (Cl),chlorination of a saturated carbon,-121.5,-117.3
C=CCC(C#N)(OC)OC + chlorine (ClCl) → C=CC(Cl)C(C#N)(OC)OC + hydrogen chloride (Cl),chlorination of a saturated carbon,-108.8,-105.8
C=CCC(C#N)(OC)OC + methane (C) → 1-butene (C=CCC) + COC(C#N)OC,exchange of groups with methane,31.8,19.9
COCC(=O)NCNC(C)=O + methane (C) → ethane (CC) + COCC(=O)NCNC=O,exchange of groups with methane,38.1,36.9
COCC(=O)NCNC(C)=O + chlorine (ClCl) → COC(Cl)C(=O)NCNC(C)=O + hydrogen chloride (Cl),chlorination of a saturated carbon,-127.1,-122.3
COCC(=O)NCNC(C)=O + water (O) → acetic acid (CC(=O)O) + COCC(=O)NCN,hydrolysis of the C(=O)-N bond,24.1,18.0
COCC(=O)NCNC(C)=O + chlorine (ClCl) → CC(=O)NCNC(=O)COCCl + hydrogen chloride (Cl),chlorination of a saturated carbon,-130.6,-125.6
CC(c1ccccc1)c1cnsn1 + methane (C) → CCc1cnsn1 + toluene (Cc1ccccc1),exchange of groups with methane,16.5,2.3
CC(c1ccccc1)c1cnsn1 + nitric acid (O[N+](=O)[O-]) → CC(c1ccccc1)c1nsnc1[N+](=O)[O-] + water (O),nitration of the aromatic ring with nitric acid,-98.4,-90.5
CC(c1ccccc1)c1cnsn1 + chlorine (ClCl) → ClCC(c1ccccc1)c1cnsn1 + hydrogen chloride (Cl),chlorination of a saturated carbon,-118.2,-115.8
CC(c1ccccc1)c1cnsn1 + chlorine (ClCl) → CC(Cl)(c1ccccc1)c1cnsn1 + hydrogen chloride (Cl),chlorination of a saturated carbon,-119.3,-114.8
O=[N+]([O-])c1nc2ccc(S)cc2[nH]1 + chlorine (ClCl) → O=[N+]([O-])c1nc2cc(Cl)c(S)cc2[nH]1 + hydrogen chloride (Cl),chlorination of the aromatic ring,-116.3,-113.2
O=[N+]([O-])c1nc2ccc(S)cc2[nH]1 + nitric acid (O[N+](=O)[O-]) → O=[N+]([O-])c1nc2ccc(S)c([N+](=O)[O-])c2[nH]1 + water (O),nitration of the aromatic ring with nitric acid,-117.3,-106.4
O=[N+]([O-])c1nc2ccc(S)cc2[nH]1 + 3 hydrogen ([H][H]) → Nc1nc2ccc(S)cc2[nH]1 + 2 water (O),reduction of the nitro group with hydrogen,-497.1,-484.0
O=[N+]([O-])c1nc2ccc(S)cc2[nH]1 + nitric acid (O[N+](=O)[O-]) → O=[N+]([O-])c1nc2cc([N+](=O)[O-])c(S)cc2[nH]1 + water (O),nitration of the aromatic ring with nitric acid,-105.3,-96.0
CC(C)(CO)CS + chlorine (ClCl) → CC(CO)(CS)CCl + hydrogen chloride (Cl),chlorination of a saturated carbon,-120.5,-116.0
CC(C)(CO)CS → CC(C)(C=O)CS + hydrogen ([H][H]),loss of hydrogen from the alcohol,73.3,36.6
CC(C)(CO)CS + methane (C) → CC(C)CS + ethanol (CCO),exchange of groups with methane,24.6,13.2
CC(C)(CO)CS + chlorine (ClCl) → CC(C)(CS)C(O)Cl + hydrogen chloride (Cl),chlorination of a saturated carbon,-143.6,-137.0
C=Cc1ccc(C(N)=O)s1 + chlorine (ClCl) → C=Cc1sc(C(N)=O)cc1Cl + hydrogen chloride (Cl),chlorination of the aromatic ring,-117.0,-115.4
C=Cc1ccc(C(N)=O)s1 + bromine (BrBr) → NC(=O)c1ccc(C(Br)CBr)s1,addition of bromine to the C=C bond,-102.9,-54.4
C=Cc1ccc(C(N)=O)s1 + methane (C) → C=Cc1ccc(C)s1 + formamide (NC=O),exchange of groups with methane,33.6,22.4
C=Cc1ccc(C(N)=O)s1 + water (O) → C=Cc1ccc(C(=O)O)s1 + ammonia (N),hydrolysis of the C(=O)-N bond,1.3,2.4
NS(=O)(=O)c1ccc(C=O)c2c1CCOC2 + chlorine (ClCl) → NS(=O)(=O)c1ccc(C=O)c2c1CCOC2Cl + hydrogen chloride (Cl),chlorination of a saturated carbon,-133.1,-130.2
NS(=O)(=O)c1ccc(C=O)c2c1CCOC2 + water (O) → NS(=O)(=O)c1ccc(C(O)O)c2c1CCOC2,hydration of the carbonyl group,-19.1,27.6
NS(=O)(=O)c1ccc(C=O)c2c1CCOC2 + nitric acid (O[N+](=O)[O-]) → NS(=O)(=O)c1c([N+](=O)[O-])cc(C=O)c2c1CCOC2 + water (O),nitration of the aromatic ring with nitric acid,-85.9,-77.1
NS(=O)(=O)c1ccc(C=O)c2c1CCOC2 + hydrogen ([H][H]) → NS(=O)(=O)c1ccc(CO)c2c1CCOC2,hydrogenation of the C=O bond,-65.7,-30.9
C#CCN(C)C + methane (C) → acetylene (C#C) + CCN(C)C,exchange of groups with methane,26.9,26.9
C#CCN(C)C + hydrogen ([H][H]) → C=CCN(C)C,hydrogenation of the C#C bond to C=C,-171.1,-134.2
C#CCN(C)C + chlorine (ClCl) → C#CCN(C)CCl + hydrogen chloride (Cl),chlorination of a saturated carbon,-140.2,-138.6
C#CCN(C)C + chlorine (ClCl) → C#CC(Cl)N(C)C + hydrogen chloride (Cl),chlorination of a saturated carbon,-132.5,-130.8
Brc1noc(Br)n1 + hydrogen chloride (Cl) → Clc1noc(Br)n1 + hydrogen bromide (Br),exchange of bromine for chlorine,3.0,3.1
Brc1noc(Br)n1 + hydrogen chloride (Cl) → Clc1nc(Br)no1 + hydrogen bromide (Br),exchange of bromine for chlorine,2.7,2.8